## Acidities, calculated (gas phase, 298.15 K, ±1.9 kJ/mol)

### CSCC(=O)C1CC1

ion formed: atom, deprotonation enthalpy (kJ/mol)
CS[CH-]C(=O)C1CC1: C, 1488.9
CSCC(=O)[C-]1CC1: C, 1569.0

### CSCC(=O)CC#N

CSCC(=O)[CH-]C#N: C, 1395.9
CS[CH-]C(=O)CC#N: C, 1435.4

### CSCC(=O)OC(C)=O

CS[CH-]C(=O)OC(C)=O: C, 1439.8
[CH2-]C(=O)OC(=O)CSC: C, 1471.6

### CSCC(=O)P(C)C

CS[CH-]C(=O)P(C)C: C, 1455.0